**Reaction enthalpies from bond strengths (computed, gas phase, 298.15 K, bond dissociation enthalpies in kJ/mol, machine-learned potential, ±2 kJ/mol)**

CC(C)(C)C1CCCCC1C(C)(C)C + water (O) -> methanol (CO) + CC(C)C1CCCCC1C(C)(C)C; broken C-C in CC(C)(C)C1CCCCC1C(C)(C)C 325.6, O-H in water (O) 496.4; formed C-O in methanol (CO) 384.1, C-H in CC(C)C1CCCCC1C(C)(C)C 385.5; ΔH 822.0 - 769.6 = 52.4 kJ/mol

CC(C)(C)C1CCCCC1C(N)=O + hydrogen chloride (Cl) -> NCl + CC(C)(C)C1CCCCC1C=O; broken N-C in CC(C)(C)C1CCCCC1C(N)=O 408.0, Cl-H in hydrogen chloride (Cl) 431.1; formed N-Cl in NCl 256.4, C-H in CC(C)(C)C1CCCCC1C=O 370.1; ΔH 839.1 - 626.5 = 212.6 kJ/mol